**Computed reaction enthalpies from bond strengths (gas phase, 298.15 K, bond dissociation enthalpies in kcal/mol, ±0.5 kcal/mol)**

OCC(O)CCl + CCl (chloromethane) -> CO (methanol) + OC(CCl)CCl: ΔH 3.0 kcal/mol
  broken: O-C in OCC(O)CCl 96.2, C-Cl in CCl (chloromethane) 83.6
  formed: O-C in CO (methanol) 91.8, C-Cl in OC(CCl)CCl 85.0

OCC(O)C[SiH3] + S (hydrogen sulfide) -> [SiH3]CS + OCCO (ethylene glycol): ΔH 8.4 kcal/mol
  broken: C-C in OCC(O)C[SiH3] 83.8, S-H in S (hydrogen sulfide) 90.9
  formed: C-S in [SiH3]CS 72.0, C-H in OCCO (ethylene glycol) 94.3

OCC(O)Cc1ccccc1 + F (hydrogen fluoride) -> OCC(O)Cc1ccc(F)cc1 + [H][H] (hydrogen): ΔH 18.7 kcal/mol
  broken: C-H in OCC(O)Cc1ccccc1 113.0, F-H in F (hydrogen fluoride) 136.3
  formed: C-F in OCC(O)Cc1ccc(F)cc1 126.5, H-H in [H][H] (hydrogen) 104.1